Calculated positions (Å) and forces (eV/Å, ±0.009), a distorted molecule. Atoms in the order of the SMILES, hydrogens last

## CSc1ncccc1Cc1ccccc1

Energy above the relaxed shape: 0.933 eV

atom x y z Fx Fy Fz
C1 2.529 -2.259 -3.314 -0.038 0.027 0.090
S2 1.675 -0.828 -2.645 0.154 0.661 -0.768
C3 1.107 -1.474 -1.108 -2.168 9.199 -2.167
N4 1.366 -2.581 -0.844 2.356 -12.720 4.248
C5 0.965 -3.210 0.366 -0.217 2.019 -0.994
C6 0.230 -2.460 1.264 0.556 -1.061 -0.327
C7 -0.071 -1.140 0.933 0.030 0.842 -0.646
C8 0.364 -0.614 -0.272 -0.832 0.946 0.950
C9 0.083 0.803 -0.712 -0.039 -0.010 0.085
C10 -0.719 1.611 0.268 0.037 -0.002 -0.022
C11 -0.083 2.353 1.263 -0.017 0.017 0.033
C12 -0.823 3.079 2.191 -0.002 -0.013 -0.024
C13 -2.213 3.071 2.132 0.009 0.009 0.002
C14 -2.856 2.335 1.142 -0.033 -0.003 0.014
C15 -2.112 1.610 0.219 -0.007 0.009 -0.003
H16 1.842 -3.090 -3.435 -0.004 -0.015 -0.006
H17 3.344 -2.554 -2.660 0.004 -0.009 -0.009
H18 2.915 -1.943 -4.281 -0.011 0.001 0.024
H19 1.222 -4.240 0.578 0.197 0.141 -0.474
H20 -0.100 -2.890 2.197 -0.018 -0.010 0.040
H21 -0.644 -0.521 1.611 0.013 -0.003 -0.027
H22 1.038 1.301 -0.906 -0.008 -0.007 -0.007
H23 -0.437 0.770 -1.673 0.010 -0.004 -0.009
H24 0.998 2.363 1.309 -0.001 -0.003 -0.004
H25 -0.316 3.653 2.954 -0.001 -0.003 -0.001
H26 -2.790 3.640 2.848 -0.001 -0.005 0.002
H27 -3.936 2.330 1.088 0.026 -0.003 -0.002
H28 -2.615 1.038 -0.551 0.000 0.000 0.001